Bonds broken and formed (calculated, gas phase, 298.15 K, bond dissociation enthalpies in kJ/mol, machine-learned potential, ±2 kJ/mol)

NCCC(F)C1CCC1 + ClCl → Cl + NC(Cl)CC(F)C1CCC1
Broken: H-C in NCCC(F)C1CCC1 381.4, Cl-Cl in ClCl 242.0
Formed: H-Cl in Cl 431.1, C-Cl in NC(Cl)CC(F)C1CCC1 344.4
ΔH = 623.4 - 775.5 = -152.1 kJ/mol